Reaction energies, calculated (gas phase, 298.15 K, from a machine-learned potential, ±0.03 eV)

reaction: type; ΔH (eV); ΔG (eV)
C#CC(N)C(=O)OCC(=O)OC + C = C#CC + COC(=O)COC(=O)CN: exchange of groups with methane; -0.074; -0.159
O=C(O)c1ccc2ccc(C3CC3)cc2n1 + C = Cc1ccc2ccc(C3CC3)cc2n1 + O=CO: exchange of groups with methane; 0.407; 0.274
Oc1cc(F)[nH]n1 + O[N+](=O)[O-] = O=[N+]([O-])c1c(O)n[nH]c1F + O: nitration of the aromatic ring with nitric acid; -1.103; -1.022